Calculated proton affinities (isolated molecules, 298.15 K, from a machine-learned potential, ±0.6 kcal/mol)

O=C(O)c1ccncc1-c1ccccc1

| ion formed | atom | proton affinity (kcal/mol) |
| --- | --- | --- |
| O=C(O)c1cc[nH+]cc1-c1ccccc1 | N | 222.3 |
| OC(=[OH+])c1ccncc1-c1ccccc1 | O | 201.5 |

O=C(O)c1ccncc1Br

| ion formed | atom | proton affinity (kcal/mol) |
| --- | --- | --- |
| O=C(O)c1cc[nH+]cc1Br | N | 214.2 |
| OC(=[OH+])c1ccncc1Br | O | 194.2 |
| O=C([OH2+])c1ccncc1Br | O | 171.8 |

O=C(O)c1ccncc1C(=O)O

| ion formed | atom | proton affinity (kcal/mol) |
| --- | --- | --- |
| O=C(O)c1cc[nH+]cc1C(=O)O | N | 214.6 |
| O=C(O)c1ccncc1C(O)=[OH+] | O | 207.8 |

O=C(O)c1ccncc1C(F)(F)F

| ion formed | atom | proton affinity (kcal/mol) |
| --- | --- | --- |
| O=C(O)c1cc[nH+]cc1C(F)(F)F | N | 210.7 |
| OC(=[OH+])c1ccncc1C(F)(F)F | O | 188.7 |